**Computed conformers (isolated molecules, atoms numbered as in the SMILES, hydrogens last, machine-learned potential, ±0.004 eV)**

**C=C[C@H](CO)[P@@](C)CC(C)(C)[C@H]1CC[C@@H]1C**

conformer: shape | ΔE (eV)
1: C1-C2-C3-C4 -134°; C2-C3-C4-O5 -70°; C3-C4-O5-H23 -78°; C2-C3-P6-C7 -69°; C3-P6-C8-C9 158° | 0.000
2: C1-C2-C3-C4 -136°; C2-C3-C4-O5 52°; C3-C4-O5-H23 52°; C2-C3-P6-C7 -62°; C3-P6-C8-C9 159° | 0.027
3: C1-C2-C3-C4 -130°; C2-C3-C4-O5 -60°; C3-C4-O5-H23 -50°; C2-C3-P6-C7 -171°; C3-P6-C8-C9 158° | 0.034
4: C1-C2-C3-C4 -129°; C2-C3-C4-O5 61°; C3-C4-O5-H23 -179°; C2-C3-P6-C7 -175°; C3-P6-C8-C9 156° | 0.055
5: C1-C2-C3-C4 -128°; C2-C3-C4-O5 -68°; C3-C4-O5-H23 174°; C2-C3-P6-C7 177°; C3-P6-C8-C9 161° | 0.063

**C1C[C@H](CN[C@H]2CC[C@H]3CC[C@@H]3C2)CN1**

1: C2-C3-C4-N5 -176°; C3-C4-N5-C6 -174°; C4-N5-C6-C7 165°; N5 on C6 axial; C10 on C9 equatorial; C11 on C12 equatorial | 0.000
2: C2-C3-C4-N5 -53°; C3-C4-N5-C6 173°; C4-N5-C6-C7 155°; N5 on C6 axial; C10 on C9 equatorial; C11 on C12 equatorial | 0.025
3: C2-C3-C4-N5 -178°; C3-C4-N5-C6 -179°; C4-N5-C6-C7 69°; N5 on C6 axial; C10 on C9 equatorial; C11 on C12 equatorial | 0.057
4: C2-C3-C4-N5 64°; C3-C4-N5-C6 105°; C4-N5-C6-C7 171°; N5 on C6 axial; C10 on C9 equatorial; C11 on C12 equatorial | 0.076
5: C2-C3-C4-N5 83°; C3-C4-N5-C6 -58°; C4-N5-C6-C7 165°; N5 on C6 axial; C10 on C9 equatorial; C11 on C12 equatorial | 0.103

**C1C[C@H](CN[C@H]2CC[C@@H]3CC[C@H]3C2)CN1**

1: C2-C3-C4-N5 -179°; C3-C4-N5-C6 -171°; C4-N5-C6-C7 164°; N5 on C6 equatorial; C10 on C9 equatorial; C11 on C12 equatorial | 0.000
2: C2-C3-C4-N5 59°; C3-C4-N5-C6 170°; C4-N5-C6-C7 72°; N5 on C6 equatorial; C10 on C9 equatorial; C11 on C12 equatorial | 0.003
3: C2-C3-C4-N5 67°; C3-C4-N5-C6 171°; C4-N5-C6-C7 73°; N5 on C6 equatorial; C10 on C9 equatorial; C11 on C12 equatorial | 0.003
4: C2-C3-C4-N5 179°; C3-C4-N5-C6 176°; C4-N5-C6-C7 76°; N5 on C6 equatorial; C10 on C9 equatorial; C11 on C12 equatorial | 0.027
5: C2-C3-C4-N5 -55°; C3-C4-N5-C6 161°; C4-N5-C6-C7 58°; N5 on C6 equatorial; C10 on C9 equatorial; C11 on C12 equatorial | 0.040

**CN(C)c1ccc2ncc([C@H](O)P(C)C)cc2c1**

1: C1-N2-C4-C5 -51°; C9-C10-C11-O12 -151°; C10-C11-O12-H29 -170°; C10-C11-P13-C14 44° | 0.000
2: C1-N2-C4-C5 27°; C9-C10-C11-O12 -151°; C10-C11-O12-H29 -169°; C10-C11-P13-C14 -59° | 0.006
3: C1-N2-C4-C5 28°; C9-C10-C11-O12 -158°; C10-C11-O12-H29 56°; C10-C11-P13-C14 72° | 0.009
4: C1-N2-C4-C5 170°; C9-C10-C11-O12 -138°; C10-C11-O12-H29 52°; C10-C11-P13-C14 -168° | 0.021
5: C1-N2-C4-C5 -50°; C9-C10-C11-O12 -164°; C10-C11-O12-H29 176°; C10-C11-P13-C14 170° | 0.025

**Cn1ncc(/C(=N/O)C(=O)NOCCO)n1**

1: C4-C5-C6-N7 -168°; C6-N7-O8-H21 -177°; C5-C6-C9-O10 -44°; C6-C9-N11-O12 168°; C9-N11-O12-C13 107°; hydrogen bond N11-H···O8 2.07 Å; hydrogen bond O15-H···O10 2.00 Å | 0.000
2: C4-C5-C6-N7 175°; C6-N7-O8-H21 177°; C5-C6-C9-O10 45°; C6-C9-N11-O12 -169°; C9-N11-O12-C13 -106°; hydrogen bond N11-H···O8 2.09 Å; hydrogen bond O15-H···O10 1.90 Å | 0.077
3: C4-C5-C6-N7 -19°; C6-N7-O8-H21 179°; C5-C6-C9-O10 -124°; C6-C9-N11-O12 -167°; C9-N11-O12-C13 -106°; hydrogen bond N11-H···N16 2.19 Å; hydrogen bond O15-H···O10 1.91 Å | 0.101
4: C4-C5-C6-N7 17°; C6-N7-O8-H21 178°; C5-C6-C9-O10 56°; C6-C9-N11-O12 -169°; C9-N11-O12-C13 -91°; hydrogen bond N11-H···O8 2.29 Å | 0.142
5: C4-C5-C6-N7 160°; C6-N7-O8-H21 178°; C5-C6-C9-O10 40°; C6-C9-N11-O12 -170°; C9-N11-O12-C13 -90°; hydrogen bond N11-H···O8 2.03 Å | 0.147

**CSC1CNCNC1**

1: C1-S2-C3-C4 68°; S2 on C3 equatorial | 0.000
2: C1-S2-C3-C4 64°; S2 on C3 equatorial | 0.021
3: C1-S2-C3-C4 39°; S2 on C3 axial | 0.167
4: C1-S2-C3-C4 65°; S2 on C3 axial | 0.226
5: C1-S2-C3-C4 73° | 0.254